A distorted molecule, computed positions (Å), displacements from the relaxed shape (Å), forces (eV/Å, ±0.009) and work on the way back, half of force times distance (eV). Atoms in the order of the SMILES, hydrogens last

O=[N+]([O-])c1ccc([C@@H]2O[C@H]2B(O)O)cc1

23
positions, displacements, forces, work
O 4.69 -1.89 -0.40 0.06 0.05 -0.08 -2.60 1.83 3.35 0.17
N 4.05 -1.35 0.76 -0.02 0.10 0.11 -1.18 -4.30 -14.45 1.00
O 4.66 -1.26 1.67 0.06 -0.01 -0.07 4.00 1.82 9.52 0.22
C 2.63 -1.07 0.50 -0.03 0.01 -0.01 1.89 -0.52 -0.17 0.03
C 2.03 -0.55 1.58 0.04 0.02 -0.03 -4.26 0.63 0.82 0.09
C 0.62 -0.29 1.47 -0.03 -0.07 0.00 1.60 1.27 1.42 0.07
C -0.01 -0.36 0.20 -0.02 0.02 -0.04 2.06 -0.63 3.72 0.10
C -1.33 -0.01 0.20 0.08 -0.04 0.10 -5.06 2.28 -3.84 0.44
O -2.10 -0.42 -1.07 0.01 0.04 -0.04 -0.50 -4.02 1.57 0.11
C -1.87 0.87 -0.96 -0.05 -0.10 0.01 1.34 3.87 -0.07 0.23
B -3.11 1.85 -0.80 -0.01 0.00 -0.03 0.05 -1.42 1.14 0.02
O -4.30 1.22 -0.49 -0.01 -0.03 0.02 0.07 1.71 -0.28 0.03
O -2.99 3.19 -0.78 0.01 -0.01 0.04 1.45 -0.78 -0.51 0.00
C 0.63 -0.86 -0.87 -0.08 0.04 -0.02 4.78 -2.10 -0.64 0.23
C 2.04 -1.32 -0.72 0.00 -0.06 0.00 -2.03 1.04 -2.57 0.03
H 2.54 -0.47 2.50 0.03 -0.01 -0.05 0.32 0.21 0.56 0.01
H 0.12 0.17 2.40 0.01 0.00 0.08 0.62 -1.02 -1.87 0.07
H -1.98 0.07 1.04 0.00 0.04 0.02 -0.03 -0.47 0.65 0.00
H -1.10 1.21 -1.66 -0.07 -0.06 -0.01 0.31 0.23 0.27 0.02
H -4.20 0.29 -0.59 0.00 0.00 -0.01 0.12 -1.16 -0.10 0.00
H -3.84 3.55 -0.67 0.00 -0.09 0.00 -1.74 1.14 0.30 0.05
H 0.13 -1.03 -1.79 -0.06 0.01 0.00 -0.37 -0.03 -0.73 -0.01
H 2.60 -1.68 -1.65 0.00 -0.01 -0.11 -0.84 0.41 1.92 0.11

Sum of the work: 3.01 eV. Energy above the relaxed shape: 3.08 eV